Calculated reaction energies (gas phase, 298.15 K, machine-learned potential, ±0.03 eV):

reaction: type | ΔH (eV) | ΔG (eV) | log10 K
C=CC=Nc1ccc(N)cc1 + Br (hydrogen bromide) = Nc1ccc(N=CCCBr)cc1: addition of hydrogen bromide to the C=C bond | -0.563 | -0.094 | 1.6